Geometry (computed, gas phase, Å, at the energy minimum)

**CC(=O)c1cncc(C(=O)c2ccncn2)c1, C12H9N3O2**

Rotational constants (GHz): 0.843, 0.293, 0.227

26
CC(=O)c1cncc(C(=O)c2ccncn2)c1 C12H9N3O2
N 1.501 1.696 -0.003
C 0.205 -3.040 -0.209
N -2.475 -1.128 1.653
H 3.556 1.692 -0.040
H -0.401 4.113 -1.346
O -1.881 2.621 0.051
H -1.111 -4.719 0.036
C -0.631 -1.915 0.315
C 2.672 2.235 -0.343
C -0.940 1.853 0.029
H -2.806 0.904 1.639
C 0.414 2.377 -0.372
N 2.868 3.368 -1.015
H 0.603 -5.123 -0.206
C -0.325 -0.612 -0.070
H 0.510 -0.444 -0.731
C 0.492 3.575 -1.071
C -1.114 0.424 0.409
H 0.029 -4.495 1.356
C -2.179 0.108 1.261
H -1.972 -3.109 1.507
H 1.915 4.951 -1.923
C -0.086 -4.436 0.273
O 1.096 -2.815 -1.001
C 1.766 4.030 -1.377
C -1.705 -2.114 1.178

**CC(=O)c1cncc(Cl)c1OC(F)(F)F, C8H5ClF3NO2**

Rotational constants (GHz): 0.634, 0.582, 0.347

20
CC(=O)c1cncc(Cl)c1OC(F)(F)F C8H5ClF3NO2
C -0.574 0.405 0.567
Cl 3.386 -0.106 0.706
H -1.414 -0.214 -2.353
H -1.772 1.112 2.187
C 0.724 0.066 0.200
C -0.769 0.857 1.875
F -0.367 -2.141 -1.079
C -1.622 0.698 -1.798
O 1.011 -0.388 -1.077
H -2.561 1.112 -2.152
C 1.445 0.711 2.385
F 1.210 -1.961 -2.534
N 0.206 1.010 2.769
C 1.756 0.235 1.115
H 2.237 0.846 3.109
C 0.883 -1.726 -1.281
O -2.864 0.155 0.154
H -0.803 1.392 -1.975
C -1.778 0.375 -0.335
F 1.665 -2.438 -0.483

**CC(=O)c1cncc(NC(=O)[C@@H]2C[C@@H]3NCC[C@H]3CN2)n1, C14H19N5O2**

Rotational constants (GHz): 0.637, 0.129, 0.116

40
CC(=O)c1cncc(NC(=O)[C@@H]2C[C@@H]3NCC[C@H]3CN2)n1 C14H19N5O2
C -4.239 2.921 1.436
H 2.199 -0.303 -1.844
H 3.076 -3.488 3.101
H 1.153 -2.422 -1.360
H -3.321 3.493 1.310
H -3.955 1.970 1.885
N -2.821 1.639 -0.640
H 2.605 -4.034 0.547
H 3.679 0.446 0.255
H 2.770 1.205 1.570
C -2.659 0.760 -2.855
H -2.071 0.264 -3.609
H -4.937 3.450 2.075
C -4.071 1.988 -0.951
C 3.443 -3.053 2.173
H 0.339 -1.783 0.077
N -0.826 0.682 -1.200
C 1.242 -1.717 -0.534
C 2.733 0.422 0.813
H 3.615 -1.185 3.333
N -3.906 1.113 -3.153
H 1.688 1.600 -0.475
C 2.448 -1.989 0.335
N 1.574 0.687 -0.051
N 2.422 -3.217 1.112
C 0.116 -0.007 -1.910
H -0.563 0.934 -0.255
H -5.630 2.014 -2.428
C 1.379 -0.300 -1.115
H 3.353 -1.910 -0.293
H 4.634 -1.245 1.897
C -4.886 2.681 0.102
H 4.383 -3.550 1.921
C -4.615 1.725 -2.202
C 3.659 -1.525 2.300
C 2.553 -0.944 1.429
O -6.025 3.020 -0.144
C -2.118 1.025 -1.584
H 1.608 -0.957 1.978
O -0.028 -0.408 -3.048

**CC(=O)c1cncc(NC(=O)[C@@H]2C[C@H]3NCC[C@@H]3CN2)n1, C14H19N5O2**

Rotational constants (GHz): 0.660, 0.138, 0.129

40
CC(=O)c1cncc(NC(=O)[C@@H]2C[C@H]3NCC[C@@H]3CN2)n1 C14H19N5O2
H -1.881 -2.119 2.737
C -0.305 3.729 -3.964
H -1.451 -2.041 -1.417
H 2.059 -4.385 1.297
C -0.995 -1.539 2.461
C 0.465 2.440 -0.096
C -1.427 -0.392 1.534
C 0.979 3.908 -1.748
N 2.198 4.025 0.287
C -0.969 -1.742 -0.487
H -1.036 1.069 -0.387
C -0.644 -2.919 0.409
C 0.731 4.431 -3.133
N 0.434 -3.625 2.394
C -0.326 0.676 1.457
H 2.554 5.302 -1.311
O 0.443 0.882 2.374
C 0.380 -3.955 -0.039
H -2.274 0.127 1.992
N -0.350 1.382 0.289
H -0.020 2.687 -4.105
N -1.857 -0.782 0.188
H -0.043 -1.224 -0.754
C -0.028 -2.422 1.712
H 0.863 -1.830 1.461
C 1.457 3.010 0.720
H 1.635 2.632 1.714
H -0.055 -4.755 -0.636
N 0.230 2.887 -1.325
C 1.961 4.477 -0.946
H -1.262 3.723 -3.445
H -1.583 -3.426 0.670
H 0.728 -5.513 1.494
C 0.974 -4.471 1.306
H 1.158 -3.479 -0.639
H -0.552 -1.127 3.365
H -0.389 4.232 -4.921
H -0.376 -4.087 2.794
H -2.790 -1.168 0.238
O 1.365 5.382 -3.540

**CC(=O)c1cncc(NCO)c1/N=C/n1nccc1NN, C12H15N7O2**

Rotational constants (GHz): 0.388, 0.220, 0.161

36
CC(=O)c1cncc(NCO)c1/N=C/n1nccc1NN C12H15N7O2
N -3.600 1.197 -1.230
H -2.105 -1.519 -3.894
N 1.763 -1.661 0.499
H 2.065 0.893 0.570
C -1.065 0.341 -0.395
N 4.002 1.137 1.151
C 3.298 -3.087 0.825
C -1.244 -0.876 -4.073
C 3.864 -1.826 1.145
H -0.498 -1.402 -4.661
H 4.858 -1.615 1.490
C 2.847 -0.927 0.927
H 4.396 1.028 2.076
H -1.401 2.523 3.366
H 4.656 0.737 0.484
H 3.775 -4.051 0.867
C -2.121 2.252 2.593
H -0.085 -2.053 -0.291
H -1.590 -0.007 -4.633
H -3.130 0.452 -3.072
H -3.211 1.019 3.597
O 0.601 -0.546 -2.629
C -1.929 1.007 0.490
C 0.531 -1.236 0.076
C -0.602 -0.442 -2.777
H -3.885 1.871 0.697
N 0.190 -0.012 0.120
C -3.185 1.398 0.023
H -2.354 3.136 1.997
C -2.766 0.585 -2.063
N -1.524 1.214 1.800
N 2.046 -3.007 0.436
C -1.486 0.135 -1.717
H -0.540 1.051 1.945
O -3.353 1.860 3.155
N 2.783 0.431 1.108

**CC(=O)c1cncc(NCO)c1/N=C\n1nccc1NN, C12H15N7O2**

Rotational constants (GHz): 0.442, 0.238, 0.189

36
CC(=O)c1cncc(NCO)c1/N=C\n1nccc1NN C12H15N7O2
C -0.842 -0.766 0.319
H 1.385 -3.157 2.774
C 2.393 2.700 -0.888
N -1.908 -0.754 2.918
C 1.994 -2.316 2.445
H 3.239 -0.397 -3.865
O 2.009 -1.368 0.279
C -2.643 -0.380 1.865
H 1.329 3.288 1.003
N 1.032 0.986 -1.117
H 2.112 -1.640 3.292
N 0.638 1.593 0.038
C 1.355 -1.594 1.281
N 3.095 -0.123 -2.904
H -0.096 -1.454 3.544
H -4.436 1.868 -0.153
C 1.445 2.627 0.160
H 2.972 -2.664 2.130
H 3.378 1.888 -3.162
H -2.589 -0.323 -1.410
C 0.385 -0.142 -1.611
N 2.648 1.234 -2.909
C 2.097 1.629 -1.691
H -4.794 -0.124 -1.433
C -0.665 -1.151 2.676
O -4.896 1.114 0.225
C -4.395 -0.036 -0.421
N -2.964 -0.013 -0.527
C -0.064 -1.172 1.411
H 3.970 -0.216 -2.398
H 3.182 3.418 -1.028
C -2.176 -0.395 0.554
H -3.648 -0.040 2.073
H -4.753 -0.875 0.179
N -0.458 -0.876 -1.021
H 0.667 -0.366 -2.630